# Bonds broken and formed, computed (isolated molecules, 298.15 K, bond dissociation enthalpies in kJ/mol, ±2 kJ/mol)

CC(=O)OC(=O)CC(=O)[SiH3] + Cl → O=C([SiH3])CCl + CC(=O)OC=O; broken C-C in CC(=O)OC(=O)CC(=O)[SiH3] 340.6, Cl-H in Cl 431.1; formed C-Cl in O=C([SiH3])CCl 315.5, C-H in CC(=O)OC=O 408.9; ΔH 771.7 - 724.4 = 47.3 kJ/mol

CC(=O)Nc1ncccc1C + CCl → C + CC(=O)Nc1ncc(Cl)cc1C; broken H-C in CC(=O)Nc1ncccc1C 476.4, C-Cl in CCl 349.7; formed H-C in C 438.0, C-Cl in CC(=O)Nc1ncc(Cl)cc1C 405.8; ΔH 826.1 - 843.8 = -17.7 kJ/mol

c1cnc2onnc2c1 + ClCl → Clc1cnc2onnc2c1 + Cl; broken C-H in c1cnc2onnc2c1 480.8, Cl-Cl in ClCl 242.0; formed C-Cl in Clc1cnc2onnc2c1 402.5, H-Cl in Cl 431.1; ΔH 722.8 - 833.6 = -110.8 kJ/mol